Conformers (calculated, gas phase, atoms numbered as in the SMILES, hydrogens last, machine-learned potential, ±0.004 eV)

CN(Cc1ccc(C#N)cc1)C(=O)CCCO

| conformer | shape | relative energy (eV) |
| --- | --- | --- |
| 1 | C1-N2-C3-C4 -81°; N2-C3-C4-C5 156°; C1-N2-C12-O13 -5°; N2-C12-C14-C15 -161°; C12-C14-C15-C16 77°; hydrogen bond O17-H···O13 2.08 Å | 0.000 |
| 2 | C1-N2-C3-C4 -77°; N2-C3-C4-C5 -32°; C1-N2-C12-O13 -5°; N2-C12-C14-C15 -162°; C12-C14-C15-C16 77°; hydrogen bond O17-H···O13 2.09 Å | 0.001 |
| 3 | C1-N2-C3-C4 76°; N2-C3-C4-C5 -114°; C1-N2-C12-O13 -173°; N2-C12-C14-C15 175°; C12-C14-C15-C16 -82°; hydrogen bond O17-H···O13 2.01 Å | 0.043 |
| 4 | C1-N2-C3-C4 72°; N2-C3-C4-C5 -105°; C1-N2-C12-O13 -170°; N2-C12-C14-C15 -175°; C12-C14-C15-C16 72° | 0.100 |

CN(Cc1ccc(C#N)cc1)C(=O)CCl

| conformer | shape | relative energy (eV) |
| --- | --- | --- |
| 1 | C1-N2-C3-C4 72°; N2-C3-C4-C5 -111°; C1-N2-C12-O13 -171°; N2-C12-C14-Cl15 -74° | 0.000 |
| 2 | C1-N2-C3-C4 70°; N2-C3-C4-C5 -124°; C1-N2-C12-O13 -172°; N2-C12-C14-Cl15 -76° | 0.000 |
| 3 | C1-N2-C3-C4 -77°; N2-C3-C4-C5 -66°; C1-N2-C12-O13 172°; N2-C12-C14-Cl15 -64° | 0.004 |

CN(Cc1ccc(C#N)cc1)C(=O)CO

| conformer | shape | relative energy (eV) |
| --- | --- | --- |
| 1 | C1-N2-C3-C4 73°; N2-C3-C4-C5 67°; C1-N2-C12-O13 -172°; N2-C12-C14-O15 177°; C12-C14-O15-H27 2°; hydrogen bond O15-H···O13 1.94 Å | 0.000 |
| 2 | C1-N2-C3-C4 -77°; N2-C3-C4-C5 -68°; C1-N2-C12-O13 174°; N2-C12-C14-O15 -177°; C12-C14-O15-H27 -2°; hydrogen bond O15-H···O13 1.94 Å | 0.001 |
| 3 | C1-N2-C3-C4 -75°; N2-C3-C4-C5 -24°; C1-N2-C12-O13 -2°; N2-C12-C14-O15 -178°; C12-C14-O15-H27 -2°; hydrogen bond O15-H···O13 1.94 Å | 0.038 |

CN(Cc1ccc(Cl)cc1)C(=O)CC(N)=O

| conformer | shape | relative energy (eV) |
| --- | --- | --- |
| 1 | C1-N2-C3-C4 75°; N2-C3-C4-C5 -110°; C1-N2-C11-O12 -169°; N2-C11-C13-C14 -92°; C11-C13-C14-N15 -59° | 0.000 |
| 2 | C1-N2-C3-C4 -69°; N2-C3-C4-C5 -83°; C1-N2-C11-O12 -2°; N2-C11-C13-C14 -112°; C11-C13-C14-N15 -53°; hydrogen bond N15-H···O12 2.09 Å | 0.012 |
| 3 | C1-N2-C3-C4 -68°; N2-C3-C4-C5 -86°; C1-N2-C11-O12 -1°; N2-C11-C13-C14 -110°; C11-C13-C14-N15 -52°; hydrogen bond N15-H···O12 2.11 Å | 0.013 |
| 4 | C1-N2-C3-C4 -72°; N2-C3-C4-C5 -71°; C1-N2-C11-O12 177°; N2-C11-C13-C14 -88°; C11-C13-C14-N15 -60° | 0.017 |
| 5 | C1-N2-C3-C4 -76°; N2-C3-C4-C5 111°; C1-N2-C11-O12 173°; N2-C11-C13-C14 -165°; C11-C13-C14-N15 -21°; hydrogen bond N15-H···O12 1.88 Å | 0.029 |